Computed deprotonation enthalpies (isolated molecules, 298.15 K, from a machine-learned potential, ±0.5 kcal/mol)

NC1CCCC(C=O)N1

ion formed	atom	deprotonation enthalpy (kcal/mol)
NC1CCC[C-](C=O)N1	C	357.3
NC1CCCC(C=O)[N-]1	N	373.6
[NH-]C1CCCC(C=O)N1	N	383.1

NC1CCCC(F)N1

ion formed	atom	deprotonation enthalpy (kcal/mol)
[NH-]C1CCCC(F)N1	N	384.2

NC1CCCC(N)N1

ion formed	atom	deprotonation enthalpy (kcal/mol)
NC1CCCC(N)[N-]1	N	380.4
[NH-]C1CCCC(N)N1	N	389.1

NC1CCCCN1

ion formed	atom	deprotonation enthalpy (kcal/mol)
NC1CCCC[N-]1	N	385.9
[NH-]C1CCCCN1	N	391.3

NCC1CCCC(N)N1

ion formed	atom	deprotonation enthalpy (kcal/mol)
NCC1CCCC(N)[N-]1	N	381.5
[NH-]C1CCCC(CN)N1	N	388.8
[NH-]CC1CCCC(N)N1	N	389.1

NCC1CCCCN1

ion formed	atom	deprotonation enthalpy (kcal/mol)
NCC1CCCC[N-]1	N	383.0
[NH-]CC1CCCCN1	N	390.7